Reaction thermochemistry (computed, gas phase, 298.15 K, ±4 kJ/mol):

reaction: heat of reaction (kJ/mol) | Gibbs energy of reaction (kJ/mol)
COC(=O)c1ccnc2ccccc12 + chlorine, ClCl ⇌ COC(=O)c1ccnc2ccc(Cl)cc12 + hydrogen chloride, Cl: -122.3 | -120.3
COC(=O)c1ccnc2ccccc12 + chlorine, ClCl ⇌ COC(=O)c1cc(Cl)nc2ccccc12 + hydrogen chloride, Cl: -129.9 | -127.9
COC(=O)c1ccnc2ccccc12 + nitric acid, O[N+](=O)[O-] ⇌ COC(=O)c1cc([N+](=O)[O-])nc2ccccc12 + water, O: -119.1 | -113.5
COC(=O)c1ccnc2ccccc12 + nitric acid, O[N+](=O)[O-] ⇌ COC(=O)c1ccnc2cccc([N+](=O)[O-])c12 + water, O: -102.8 | -94.7
COC(=O)c1ccncc1[Si](C)(C)C + chlorine, ClCl ⇌ COC(=O)c1c(Cl)cncc1[Si](C)(C)C + hydrogen chloride, Cl: -106.8 | -105.6
COC(=O)c1ccncc1[Si](C)(C)C + chlorine, ClCl ⇌ COC(=O)c1ccncc1[Si](C)(C)CCl + hydrogen chloride, Cl: -109.4 | -105.2
COC(=O)c1ccncc1[Si](C)(C)C + chlorine, ClCl ⇌ C[Si](C)(C)c1cnccc1C(=O)OCCl + hydrogen chloride, Cl: -116.1 | -112.2
COC(=O)c1ccncc1[Si](C)(C)C + nitric acid, O[N+](=O)[O-] ⇌ COC(=O)c1c([N+](=O)[O-])cncc1[Si](C)(C)C + water, O: -102.5 | -96.2